Computed bonds broken and formed (isolated molecules, 298.15 K, bond dissociation enthalpies in kJ/mol, ±2 kJ/mol)

N#Cc1ccc(C(F)(F)F)cc1O + N → NC(F)(F)F + N#Cc1ccccc1O
Broken: C-C in N#Cc1ccc(C(F)(F)F)cc1O 456, N-H in N 449
Formed: C-N in NC(F)(F)F 436, C-H in N#Cc1ccccc1O 473
ΔH = 905 - 909 = -4 kJ/mol

CC(=O)NCC(=O)CC(O)N(C)C + F → CC(=O)NCF + CN(C)C(O)CC=O
Broken: C-C in CC(=O)NCC(=O)CC(O)N(C)C 334, F-H in F 570
Formed: C-F in CC(=O)NCF 457, C-H in CN(C)C(O)CC=O 377
ΔH = 904 - 834 = 70 kJ/mol

CC(=O)c1coc(O)c1 + F → CC(=O)F + Oc1ccco1
Broken: C-C in CC(=O)c1coc(O)c1 440, F-H in F 570
Formed: C-F in CC(=O)F 509, C-H in Oc1ccco1 500
ΔH = 1010 - 1009 = 1 kJ/mol